# Geometry, calculated (isolated molecules, Å, at the energy minimum)

23
C9H10O4
C -0.177 2.531 2.265
C 0.157 0.595 -1.910
O 0.256 1.364 0.277
H 0.288 1.643 -2.156
C -0.526 1.380 1.381
C 0.210 0.084 -4.284
H 0.787 2.320 2.726
H -0.172 -3.334 1.560
H -0.934 2.641 3.032
C -0.087 -2.421 2.145
O 1.597 -0.783 1.642
C 0.581 -1.362 1.329
H 0.007 -1.390 -2.795
H 0.184 -0.613 -5.109
C 0.121 -0.340 -3.016
H -1.099 -2.092 2.383
H 0.307 1.135 -4.520
H 0.481 -2.593 3.053
H -0.077 3.442 1.681
C -0.058 -1.067 -0.034
C 0.086 0.300 -0.602
O -0.570 -1.978 -0.650
O -1.360 0.539 1.603
SMILES: C=C/C=C(/OC(C)=O)C(=O)C(C)=O

23
C9H10O4
C -1.288 -3.287 -2.389
H 3.383 -0.105 1.730
H 1.926 -0.402 2.702
C -0.686 -2.499 -1.488
H 0.102 -2.893 -0.860
H -1.003 -4.320 -2.511
H -1.275 3.812 0.306
H -1.832 -0.690 -1.929
O -1.593 1.663 -1.175
C -0.494 -0.282 -0.416
H -0.365 3.812 1.849
O 0.453 -0.774 0.468
H 2.506 -1.661 1.616
H 0.456 3.515 0.290
C -0.695 1.894 1.005
C 1.548 -0.001 0.678
C -0.457 3.362 0.866
C -1.050 -1.111 -1.311
O -0.763 1.299 2.057
O 1.739 1.030 0.088
C 2.412 -0.586 1.744
C -0.945 1.130 -0.299
H -2.080 -2.907 -3.020
SMILES: C=C/C=C(\OC(C)=O)C(=O)C(C)=O

25
C10H12O3
C 1.724 1.255 0.128
C -1.291 0.775 1.518
H -0.330 -1.885 -3.422
H 3.534 2.271 -0.291
O -0.685 -1.897 0.424
H -3.028 1.387 3.447
H 2.117 3.339 -0.087
H -3.853 -0.264 3.529
H 1.453 -2.636 -0.997
H -2.362 -1.102 1.770
C 1.205 -1.996 -1.829
C -2.294 -0.082 2.116
C -3.104 0.372 3.082
O 2.197 0.272 0.622
C -0.175 -2.078 -2.372
O 0.380 1.470 0.044
H -0.847 -2.781 -1.906
C -0.321 -0.878 -0.132
H 2.015 -1.745 -2.496
H 2.297 2.399 -1.561
C -0.424 0.444 0.548
C 2.476 2.394 -0.487
H -1.248 1.800 1.869
C 0.212 -0.893 -1.517
H 0.351 0.059 -2.005
SMILES: C=C/C=C(/OC(C)=O)C(=O)C1CC1

22
C9H10O3
C 0.314 1.397 1.090
C -2.462 -2.207 0.823
H 1.492 -2.703 -2.934
C 1.149 2.542 0.790
O -2.069 -0.528 -0.862
C 1.348 -1.677 -2.631
C 0.120 0.316 0.319
H 0.722 3.560 2.593
H -0.189 1.395 2.051
C -1.750 -1.071 0.158
C 1.258 3.562 1.652
O -0.639 -0.721 0.868
C 0.740 0.055 -1.011
H -2.638 -1.975 1.870
H -1.834 -3.096 0.782
O 1.128 0.969 -1.712
H 1.878 4.417 1.433
C 0.911 -1.369 -1.409
H 1.561 -0.891 -3.342
H -3.398 -2.394 0.310
H 1.670 2.558 -0.155
H 0.688 -2.137 -0.682
SMILES: C=C/C=C(/OC(C)=O)C(=O)C=C

24
C9H10O5
H 3.448 1.535 3.539
H 1.724 2.201 3.560
C 0.817 0.802 1.489
C -1.878 -0.604 0.238
C -3.209 -0.180 -0.291
O 0.685 0.701 -2.687
H 0.232 1.337 -3.254
H 0.108 1.485 1.944
H 1.244 -1.904 -2.212
H 2.880 0.118 1.614
C 1.119 -0.881 -0.377
O -1.237 -0.397 -3.039
H -0.310 -2.122 -1.392
C 2.149 0.777 2.056
O -0.943 0.370 0.012
C 0.356 0.091 0.447
H -3.460 0.811 0.078
C 2.458 1.548 3.108
C 0.462 -1.399 -1.649
O -1.608 -1.646 0.767
C -0.153 -0.339 -2.521
H -3.960 -0.903 0.007
O 2.222 -1.268 -0.057
H -3.145 -0.132 -1.378
SMILES: C=C/C=C(/OC(C)=O)C(=O)CC(=O)O

21
C8H10O3
H 2.008 1.199 1.451
H -0.198 2.975 -2.055
C -1.384 -2.430 0.131
C -2.427 -3.111 -0.363
H -3.014 -2.721 -1.184
H 1.361 3.165 -1.265
C 0.286 3.124 -1.093
C 2.251 0.208 1.068
H -1.596 -0.784 -1.257
O 0.823 -1.530 1.841
C 1.005 -0.637 1.038
H -0.048 4.048 -0.635
O 0.238 0.793 -0.801
C -0.017 1.978 -0.179
C -1.005 -1.146 -0.423
O -0.409 2.053 0.952
C 0.011 -0.358 -0.036
H -2.716 -4.067 0.047
H 2.967 -0.265 1.732
H -0.809 -2.816 0.958
H 2.673 0.323 0.071
SMILES: C=C/C=C(/OC(C)=O)C(C)=O